## Calculated effects of one substituent (isolated molecules, 298.15 K, ±0.5 kcal/mol)

### Addition of methanol to the carbonyl group with CO

| substituent | molecule | product | reaction enthalpy (kcal/mol) |
| --- | --- | --- | --- |
| cyanomethyl | N#CCC(=O)CCN | COC(O)(CC#N)CCN | -14.0 |
| fluoromethyl | NCCC(=O)CF | COC(O)(CF)CCN | -12.8 |
| H | NCCC=O | COC(O)CCN | -12.5 |
| hydroxymethyl | NCCC(=O)CO | COC(O)(CO)CCN | -11.1 |
| phenyl | NCCC(=O)c1ccccc1 | COC(O)(CCN)c1ccccc1 | -10.3 |
| vinyl | C=CC(=O)CCN | C=CC(O)(CCN)OC | -10.1 |
| chloromethyl | NCCC(=O)CCl | COC(O)(CCl)CCN | -8.8 |
| propargyl | C#CCC(=O)CCN | C#CCC(O)(CCN)OC | -8.8 |

### Bond dissociation enthalpy

| substituent | molecule | product | bond dissociation enthalpy (kcal/mol) |
| --- | --- | --- | --- |
| ethynyl | C#CCC(CN)c1ccc([N+](=O)[O-])cc1 | C#C[CH]C(CN)c1ccc([N+](=O)[O-])cc1 + [H] | 88.9 |
| amino | NCC(CN)c1ccc([N+](=O)[O-])cc1 | N[CH]C(CN)c1ccc([N+](=O)[O-])cc1 + [H] | 90.5 |
| formyl | NCC(CC=O)c1ccc([N+](=O)[O-])cc1 | NCC([CH]C=O)c1ccc([N+](=O)[O-])cc1 + [H] | 92.3 |
| cyano | N#CCC(CN)c1ccc([N+](=O)[O-])cc1 | N#C[CH]C(CN)c1ccc([N+](=O)[O-])cc1 + [H] | 93.6 |
| tert-butyl | CC(C)(C)CC(CN)c1ccc([N+](=O)[O-])cc1 | CC(C)(C)[CH]C(CN)c1ccc([N+](=O)[O-])cc1 + [H] | 98.3 |
| aminomethyl | NCCC(CN)c1ccc([N+](=O)[O-])cc1 | NC[CH]C(CN)c1ccc([N+](=O)[O-])cc1 + [H] | 98.8 |
| H | CC(CN)c1ccc([N+](=O)[O-])cc1 | [CH2]C(CN)c1ccc([N+](=O)[O-])cc1 + [H] | 101.5 |

| substituent | molecule | product | bond dissociation enthalpy (kcal/mol) |
| --- | --- | --- | --- |
| methylthio | CSc1cccc(OCO)c1 | CSc1cccc([O])c1 + [CH2]O | 69.0 |
| hydroxy | OCOc1cccc(O)c1 | [CH2]O + [O]c1cccc(O)c1 | 69.0 |
| cyclopropyl | OCOc1cccc(C2CC2)c1 | [CH2]O + [O]c1cccc(C2CC2)c1 | 69.5 |
| acetoxy | CC(=O)Oc1cccc(OCO)c1 | CC(=O)Oc1cccc([O])c1 + [CH2]O | 70.2 |
| carbamoyl | NC(=O)c1cccc(OCO)c1 | NC(=O)c1cccc([O])c1 + [CH2]O | 70.5 |
| fluoro | OCOc1cccc(F)c1 | [CH2]O + [O]c1cccc(F)c1 | 70.5 |
| chloro | OCOc1cccc(Cl)c1 | [CH2]O + [O]c1cccc(Cl)c1 | 70.7 |
| trifluoromethyl | OCOc1cccc(C(F)(F)F)c1 | [CH2]O + [O]c1cccc(C(F)(F)F)c1 | 71.5 |